Bonds broken and formed (calculated, isolated molecules, 298.15 K, bond dissociation enthalpies in kJ/mol, ±3 kJ/mol)

Cc1cccc(NC(=O)CC2CC2)c1 + S -> SC1CC1 + CC(=O)Nc1cccc(C)c1; broken C-C in Cc1cccc(NC(=O)CC2CC2)c1 399.1, S-H in S 380.5; formed C-S in SC1CC1 349.3, C-H in CC(=O)Nc1cccc(C)c1 409.4; ΔH 779.6 - 758.7 = 20.9 kJ/mol

Cn1cncn1 + BrBr -> Br + BrCn1cncn1; broken H-C in Cn1cncn1 399.6, Br-Br in BrBr 192.5; formed H-Br in Br 364.7, C-Br in BrCn1cncn1 261.0; ΔH 592.1 - 625.7 = -33.6 kJ/mol

CC(C)CC(=O)Cc1ccccc1 + ClCl -> CC(C)CC(=O)Cc1cccc(Cl)c1 + Cl; broken C-H in CC(C)CC(=O)Cc1ccccc1 471.5, Cl-Cl in ClCl 242.0; formed C-Cl in CC(C)CC(=O)Cc1cccc(Cl)c1 405.5, H-Cl in Cl 431.1; ΔH 713.5 - 836.6 = -123.1 kJ/mol